Calculated positions (bohr) and forces (hartree/bohr, ±0.00018), distorted molecules. Atoms in the order of the SMILES, hydrogens last

## O=C(O)C/C=C/Cc1ccc(Cl)cc1

Energy above the relaxed shape: 0.0782 hartree

atom x y z Fx Fy Fz
O1 4.530 -5.206 0.810 0.0835 0.0091 -0.2212
C2 3.770 -5.223 2.722 -0.0808 -0.0459 0.2508
O3 3.539 -7.575 4.183 0.0008 0.0312 -0.0164
C4 2.888 -3.104 4.474 -0.0252 -0.0196 -0.0332
C5 2.768 -0.830 2.889 -0.0684 0.0766 -0.0032
C6 0.633 0.756 2.487 0.0445 -0.1070 0.0465
C7 0.543 3.050 1.076 -0.0665 -0.0169 -0.0283
C8 -1.172 2.779 -1.304 0.0420 -0.0381 0.0329
C9 -3.194 4.331 -1.613 -0.0017 -0.0110 -0.0359
C10 -4.674 4.021 -3.780 -0.0384 0.0471 0.0035
C11 -4.206 2.092 -5.428 -0.0331 0.0284 -0.0243
Cl12 -6.126 1.837 -8.229 0.0177 -0.0012 0.0228
C13 -2.220 0.565 -4.990 0.0284 -0.0828 -0.0420
C14 -0.678 0.661 -2.932 -0.0502 0.0829 0.0176
H15 4.197 -8.861 3.084 0.0006 -0.0031 -0.0015
H16 4.183 -3.013 6.017 0.0064 0.0020 0.0123
H17 0.983 -3.700 5.088 0.0108 0.0052 0.0044
H18 4.445 -0.043 2.180 0.0275 0.0024 -0.0106
H19 -1.064 -0.067 3.313 -0.0052 0.0085 -0.0023
H20 2.321 3.411 0.576 0.0730 0.0263 -0.0251
H21 -0.182 4.449 2.264 -0.0106 0.0296 0.0151
H22 -3.517 5.849 -0.386 -0.0051 0.0182 0.0159
H23 -6.183 5.516 -4.173 0.0203 -0.0290 0.0047
H24 -1.858 -1.052 -6.320 -0.0072 0.0191 0.0109
H25 0.641 -0.668 -2.482 0.0368 -0.0319 0.0067

## O=C(O)[C@H]1CC[C@@H]1CCl

Energy above the relaxed shape: 0.0111 hartree

atom x y z Fx Fy Fz
O1 4.401 -1.586 -1.147 0.0313 -0.0510 0.0147
C2 3.254 0.258 -1.599 -0.0346 0.0229 0.0005
O3 4.090 2.007 -3.165 0.0336 0.0121 -0.0292
C4 0.669 0.832 -0.620 0.0089 0.0112 -0.0048
C5 -1.539 0.575 -2.516 -0.0183 0.0299 0.0394
C6 -3.082 -0.522 -0.251 -0.0256 0.0133 0.0060
C7 -0.608 -1.123 1.061 0.0061 0.0231 0.0272
C8 -0.299 -0.889 3.958 -0.0162 0.0095 -0.0267
Cl9 -1.259 2.171 5.125 0.0029 -0.0049 -0.0030
H10 5.738 1.375 -3.857 -0.0272 0.0108 0.0130
H11 0.677 2.739 0.192 -0.0023 -0.0050 0.0009
H12 -1.198 -0.736 -3.918 0.0080 -0.0301 -0.0293
H13 -2.260 2.313 -3.325 0.0012 0.0011 -0.0020
H14 -4.107 1.021 0.833 0.0104 -0.0177 -0.0167
H15 -4.373 -2.110 -0.615 0.0035 0.0069 0.0013
H16 0.001 -2.952 0.537 0.0106 -0.0218 -0.0048
H17 1.634 -1.148 4.488 0.0089 -0.0028 0.0050
H18 -1.556 -2.212 4.839 -0.0012 -0.0075 0.0085